Calculated bond lengths and angles (isolated molecules, atoms numbered as in the SMILES, hydrogens last):

CP(C)[SiH2]OCCN:

| bond | length (Å) |
| --- | --- |
| C1-P2 | 1.851 |
| P2-C3 | 1.851 |
| P2-Si4 | 2.224 |
| Si4-O5 | 1.644 |
| O5-C6 | 1.425 |
| C6-C7 | 1.508 |
| C7-N8 | 1.458 |

| angle | value (degrees) |
| --- | --- |
| C1-P2-C3 | 99.8 |
| C1-P2-Si4 | 98.3 |
| C3-P2-Si4 | 98.2 |
| P2-Si4-O5 | 109.2 |
| Si4-O5-C6 | 121.6 |
| O5-C6-C7 | 108.3 |
| C6-C7-N8 | 109.3 |

CP(C)[SiH2]OCCl:

| bond | length (Å) |
| --- | --- |
| C1-P2 | 1.851 |
| P2-C3 | 1.847 |
| P2-Si4 | 2.222 |
| Si4-O5 | 1.665 |
| O5-C6 | 1.375 |
| C6-Cl7 | 1.804 |

| angle | value (degrees) |
| --- | --- |
| C1-P2-C3 | 100.1 |
| C1-P2-Si4 | 98.1 |
| C3-P2-Si4 | 100.8 |
| P2-Si4-O5 | 113.6 |
| Si4-O5-C6 | 124.2 |
| O5-C6-Cl7 | 112.1 |